Relaxed molecules, computed positions (Å). Atoms in no particular order

atom,x (Å),y (Å),z (Å)
H1,3.761,-0.266,4.964
C2,-2.939,-0.298,-2.531
C3,-1.697,-0.464,-3.146
H4,3.834,1.484,4.687
H5,-4.107,-1.005,-4.192
H6,-4.478,0.643,-3.698
N7,2.781,-0.082,0.110
H8,-3.914,0.070,-0.657
C9,3.076,0.276,2.497
H10,2.466,0.786,5.600
C11,3.170,0.630,4.792
C12,0.853,0.142,1.117
H13,0.101,0.284,1.871
H14,-1.654,-0.659,-4.210
C15,-0.518,-0.390,-2.419
H16,-1.838,0.208,0.639
N17,1.886,-0.203,-0.868
C18,-1.787,0.020,-0.425
O19,2.370,0.477,3.612
C20,-4.211,-0.349,-3.329
C21,-2.963,-0.057,-1.159
C22,0.694,-0.068,-0.269
H23,0.437,-0.524,-2.907
H24,-5.039,-0.710,-2.723
O25,4.282,0.222,2.447
H26,3.766,-0.147,-0.079
C27,-0.548,-0.145,-1.045
C28,2.216,0.125,1.320

Bonds of each atom but hydrogen, with their lengths:
C2: C3 1.396, C20 1.502, C21 1.393
C3: C2 1.396, H14 1.083, C15 1.387
N7: N17 1.331, H26 1.005, C28 1.351
C9: O19 1.335, O25 1.208, C28 1.466
C11: H1 1.087, H4 1.087, H10 1.083, O19 1.434
C12: H13 1.074, C22 1.411, C28 1.378
C15: C3 1.387, H23 1.081, C27 1.396
N17: N7 1.331, C22 1.341
C18: H16 1.082, C21 1.388, C27 1.395
O19: C9 1.335, C11 1.434
C20: C2 1.502, H5 1.089, H6 1.092, H24 1.088
C21: C2 1.393, H8 1.083, C18 1.388
C22: C12 1.411, N17 1.341, C27 1.467
O25: C9 1.208
C27: C15 1.396, C18 1.395, C22 1.467
C28: N7 1.351, C9 1.466, C12 1.378

Double bond: C9=O25
Aromatic bonds: C2:C3, C2:C21, C3:C15, N7:N17, N7:C28, C12:C22, C12:C28, C15:C27, N17:C22, C18:C21, C18:C27

SMILES: COC(=O)c1cc(-c2ccc(C)cc2)n[nH]1

Atoms in the order of the SMILES: C11, O19, C9, O25, C28, C12, C22, C27, C15, C3, C2, C20, C21, C18, N17, N7

atom,x (Å),y (Å),z (Å)
O1,-3.309,-0.074,1.789
C2,-0.077,-0.690,0.789
H3,-0.760,0.778,-1.462
N4,1.175,1.509,-0.866
H5,-0.065,-1.611,-1.142
C6,0.291,0.486,-1.431
O7,1.818,-1.148,-0.550
H8,0.417,0.116,1.332
H9,2.280,-0.303,-0.456
C10,0.455,-0.800,-0.632
O11,-1.469,-0.422,2.897
H12,0.713,2.034,-0.137
H13,1.455,2.173,-1.571
H14,0.617,0.282,-2.449
H15,0.078,-1.623,1.323
O16,-1.484,-0.413,0.667
N17,-2.137,-0.295,1.901

Bonds of each atom but hydrogen, with their lengths:
O1: N17 1.198
C2: H8 1.090, C10 1.521, H15 1.086, O16 1.439
N4: C6 1.465, H12 1.010, H13 1.008
C6: H3 1.091, N4 1.465, C10 1.523, H14 1.088
O7: H9 0.968, C10 1.409
C10: C2 1.521, H5 1.090, C6 1.523, O7 1.409
O11: N17 1.206
O16: C2 1.439, N17 1.401
N17: O1 1.198, O11 1.206, O16 1.401

Double bond: O11=N17

C10 [C@@H]: H5, O7, C2 clockwise seen from C6

SMILES: NC[C@@H](O)CO[N+](=O)[O-]

Atoms in the order of the SMILES: N4, C6, C10, O7, C2, O16, N17, O11, O1

atom,x (Å),y (Å),z (Å)
H1,-2.234,-0.333,-1.111
O2,-1.406,1.201,-2.235
H3,2.425,0.366,0.135
H4,3.117,-0.239,1.641
H5,-0.849,-2.120,-2.067
C6,2.186,-0.077,1.102
O7,1.612,-1.367,0.951
C8,-0.516,-1.084,-2.170
H9,-1.001,1.530,-1.424
C10,0.774,-1.574,-0.106
H11,1.857,1.775,2.100
H12,-2.100,0.920,1.103
H13,-1.426,0.974,2.752
H14,-0.084,-0.972,-3.166
C15,1.299,0.855,1.923
C16,0.506,-0.758,-1.127
C17,0.015,1.239,1.214
H18,0.973,0.213,-1.204
H19,-1.156,-0.450,1.760
C20,-1.732,-0.165,-2.069
C21,-1.259,0.635,1.728
H22,1.084,0.380,2.880
O23,0.038,2.009,0.274
H24,0.316,-2.551,-0.026
H25,-2.441,-0.406,-2.861

Bonds of each atom but hydrogen, with their lengths:
O2: H9 0.964, C20 1.414
C6: H3 1.090, H4 1.088, O7 1.420, C15 1.526
O7: C6 1.420, C10 1.365
C8: H5 1.093, H14 1.091, C16 1.496, C20 1.528
C10: O7 1.365, C16 1.334, H24 1.082
C15: C6 1.526, H11 1.090, C17 1.516, H22 1.090
C16: C8 1.496, C10 1.334, H18 1.080
C17: C15 1.516, C21 1.501, O23 1.215
C20: H1 1.095, O2 1.414, C8 1.528, H25 1.090
C21: H12 1.086, H13 1.092, C17 1.501, H19 1.090
O23: C17 1.215

Double bonds: C10=C16, C17=O23

C10=C16 E: O7 and C8 on opposite sides

SMILES: CC(=O)CCO/C=C/CCO

Atoms in the order of the SMILES: C21, C17, O23, C15, C6, O7, C10, C16, C8, C20, O2

atom,x (Å),y (Å),z (Å)
H1,1.066,0.275,-0.592
H2,-1.080,-0.767,1.352
C3,1.180,2.379,-0.213
O4,1.035,0.651,1.446
H5,0.791,3.104,0.500
C6,-1.953,-1.593,-1.859
C7,-1.057,-1.444,-0.667
C8,0.634,1.004,0.094
H9,-2.217,-0.615,-2.259
H10,-1.210,1.277,-0.928
O11,-0.030,-2.098,-0.573
C12,-1.454,-0.440,0.384
O13,1.375,-1.760,1.678
H14,2.265,2.368,-0.151
O15,3.016,-0.400,0.503
S16,2.174,-0.426,1.646
H17,0.890,2.682,-1.218
H18,-1.477,-2.201,-2.621
C19,-0.881,0.948,0.060
H20,-1.275,1.662,0.783
H21,-2.540,-0.374,0.430
H22,0.959,-1.944,0.798
O23,2.673,-0.226,2.947
H24,-2.883,-2.065,-1.538

Bonds of each atom but hydrogen, with their lengths:
C3: H5 1.089, C8 1.511, H14 1.087, H17 1.089
O4: C8 1.454, S16 1.580
C6: C7 1.499, H9 1.089, H18 1.085, H24 1.091
C7: C6 1.499, O11 1.221, C12 1.507
C8: H1 1.090, C3 1.511, O4 1.454, C19 1.516
O11: C7 1.221
C12: H2 1.088, C7 1.507, C19 1.536, H21 1.089
O13: S16 1.555, H22 0.991
O15: S16 1.420
S16: O4 1.580, O13 1.555, O15 1.420, O23 1.408
C19: C8 1.516, H10 1.092, C12 1.536, H20 1.090
O23: S16 1.408

Double bonds: C7=O11, O15=S16, S16=O23

C8 [C@@H]: H1, C3, O4 clockwise seen from C19

SMILES: CC(=O)CC[C@@H](C)OS(=O)(=O)O

Atoms in the order of the SMILES: C6, C7, O11, C12, C19, C8, C3, O4, S16, O15, O23, O13

atom,x (Å),y (Å),z (Å)
Cl1,0.682,-1.344,-4.409
H2,-2.191,0.885,3.136
N3,0.361,0.381,-1.166
C4,1.199,0.508,0.023
C5,0.375,0.601,1.228
H6,-0.848,1.593,4.029
C7,-1.147,0.751,3.410
H8,1.899,-0.330,0.119
C9,-0.312,0.664,2.216
C10,0.463,-0.705,-1.810
H11,-1.040,-1.782,-2.886
H12,-0.933,-0.043,-3.272
H13,-1.066,-0.156,4.006
H14,1.783,1.422,-0.084
C15,-0.372,-0.936,-3.024
H16,1.145,-1.509,-1.516

Bonds of each atom but hydrogen, with their lengths:
Cl1: C15 1.788
N3: C4 1.460, C10 1.267
C4: N3 1.460, C5 1.463, H8 1.096, H14 1.090
C5: C4 1.463, C9 1.205
C7: H2 1.088, H6 1.087, C9 1.460, H13 1.088
C9: C5 1.205, C7 1.460
C10: N3 1.267, C15 1.491, H16 1.095
C15: Cl1 1.788, C10 1.491, H11 1.087, H12 1.083

Double bond: N3=C10
Triple bond: C5#C9

N3=C10 E: C4 and C15 on opposite sides

SMILES: CC#CC/N=C/CCl

Atoms in the order of the SMILES: C7, C9, C5, C4, N3, C10, C15, Cl1

atom,x (Å),y (Å),z (Å)
C1,0.414,2.604,0.454
H2,-1.266,-2.309,2.132
C3,-0.665,-0.336,1.587
H4,-1.009,-0.389,-3.048
H5,2.160,-1.972,-3.672
H6,-1.530,0.969,3.012
N7,1.425,-1.290,-3.615
H8,-1.034,-1.222,3.516
C9,-1.142,0.845,2.009
H10,0.613,1.838,-0.287
O11,-2.137,2.311,0.061
S12,-1.197,2.378,1.145
H13,1.757,-1.341,0.923
H14,-1.898,0.066,-0.806
C15,-0.140,-0.599,0.229
C16,-0.906,-0.345,-0.912
O17,-1.369,3.373,2.165
C18,-0.655,-1.502,2.536
H19,1.144,2.588,1.258
C20,0.891,-1.106,-2.344
H21,2.662,-1.755,-1.315
C22,1.658,-1.367,-1.206
H23,0.380,3.588,-0.010
H24,0.744,-1.409,-4.346
C25,-0.399,-0.596,-2.178
H26,0.355,-1.894,2.652
C27,1.142,-1.131,0.059

Bonds of each atom but hydrogen, with their lengths:
C1: H10 1.084, S12 1.767, H19 1.086, H23 1.088
C3: C9 1.342, C15 1.480, C18 1.503
N7: H5 1.004, C20 1.391, H24 1.006
C9: C3 1.342, H6 1.083, S12 1.761
O11: S12 1.436
S12: C1 1.767, C9 1.761, O11 1.436, O17 1.435
C15: C3 1.480, C16 1.398, C27 1.398
C16: H14 1.079, C15 1.398, C25 1.387
O17: S12 1.435
C18: H2 1.090, C3 1.503, H8 1.087, H26 1.090
C20: N7 1.391, C22 1.397, C25 1.397
C22: C20 1.397, H21 1.082, C27 1.386
C25: H4 1.083, C16 1.387, C20 1.397
C27: H13 1.081, C15 1.398, C22 1.386

Double bonds: C3=C9, O11=S12, S12=O17
Aromatic bonds: C15:C16, C15:C27, C16:C25, C20:C22, C20:C25, C22:C27

C3=C9 Z: C15 and S12 on the same side

SMILES: C/C(=C/S(C)(=O)=O)c1ccc(N)cc1

Atoms in the order of the SMILES: C18, C3, C9, S12, C1, O17, O11, C15, C16, C25, C20, N7, C22, C27

atom,x (Å),y (Å),z (Å)
H1,-2.237,3.479,1.955
H2,-0.254,0.376,2.203
C3,2.235,-1.519,-0.415
C4,1.003,-2.366,-0.475
H5,1.030,-3.335,0.000
C6,-0.332,0.743,1.185
C7,-1.257,2.520,-0.385
H8,-0.286,2.756,-0.821
F9,0.497,-3.431,-2.485
C10,-1.104,1.968,1.000
H11,-1.858,3.426,-0.374
C12,0.270,0.061,0.201
C13,1.049,-1.166,0.447
C14,0.163,-2.393,-1.705
H15,3.111,-1.936,0.055
H16,-1.739,1.793,-1.042
C17,-1.659,2.572,2.062
H18,1.130,-1.437,1.491
F19,0.288,-1.289,-2.457
H20,-1.544,2.165,3.057
F21,-1.138,-2.527,-1.419
H22,0.205,0.414,-0.820
H23,2.421,-0.872,-1.259

Bonds of each atom but hydrogen, with their lengths:
C3: C4 1.496, C13 1.508, H15 1.078, H23 1.080
C4: C3 1.496, H5 1.079, C13 1.514, C14 1.490
C6: H2 1.085, C10 1.460, C12 1.340
C7: H8 1.090, C10 1.499, H11 1.087, H16 1.092
F9: C14 1.341
C10: C6 1.460, C7 1.499, C17 1.342
C12: C6 1.340, C13 1.474, H22 1.082
C13: C3 1.508, C4 1.514, C12 1.474, H18 1.082
C14: C4 1.490, F9 1.341, F19 1.342, F21 1.339
C17: H1 1.081, C10 1.342, H20 1.081
F19: C14 1.342
F21: C14 1.339

Double bonds: C6=C12, C10=C17

C6=C12 E: C10 and C13 on opposite sides

SMILES: C=C(C)/C=C/[C@@H]1C[C@@H]1C(F)(F)F

Atoms in the order of the SMILES: C17, C10, C7, C6, C12, C13, C3, C4, C14, F21, F9, F19

atom,x (Å),y (Å),z (Å)
H1,-1.800,2.332,-0.096
H2,-1.852,0.792,3.235
H3,2.160,-1.819,-0.200
C4,-0.953,1.668,-0.213
H5,0.064,-1.465,0.557
H6,5.425,-1.690,-1.375
C7,-2.699,0.833,2.553
H8,-3.649,-0.730,-0.784
C9,0.179,2.103,-0.885
P10,-2.396,-0.312,1.197
N11,2.315,-0.929,-0.640
H12,-3.916,0.935,-0.223
O13,3.846,0.243,-1.862
H14,-4.704,-0.427,0.607
C15,3.516,-0.773,-1.283
C16,1.286,1.274,-1.051
H17,0.212,3.104,-1.291
C18,-3.802,-0.103,0.091
H19,-2.825,1.855,2.196
C20,-0.985,0.370,0.307
C21,1.252,-0.020,-0.530
H22,-3.597,0.520,3.084
C23,4.395,-2.000,-1.237
H24,2.163,1.616,-1.574
C25,0.114,-0.463,0.147
H26,4.296,-2.545,-0.300
O27,-2.169,-1.707,1.625
H28,4.120,-2.665,-2.054

Bonds of each atom but hydrogen, with their lengths:
C4: H1 1.083, C9 1.386, C20 1.399
C7: H2 1.088, P10 1.800, H19 1.090, H22 1.089
C9: C4 1.386, C16 1.393, H17 1.081
P10: C7 1.800, C18 1.801, C20 1.802, O27 1.477
N11: H3 1.005, C15 1.371, C21 1.403
O13: C15 1.215
C15: N11 1.371, O13 1.215, C23 1.510
C16: C9 1.393, C21 1.395, H24 1.077
C18: H8 1.087, P10 1.801, H12 1.090, H14 1.089
C20: C4 1.399, P10 1.802, C25 1.388
C21: N11 1.403, C16 1.395, C25 1.396
C23: H6 1.084, C15 1.510, H26 1.088, H28 1.089
C25: H5 1.084, C20 1.388, C21 1.396
O27: P10 1.477

Double bonds: P10=O27, O13=C15
Aromatic bonds: C4:C9, C4:C20, C9:C16, C16:C21, C20:C25, C21:C25

SMILES: CC(=O)Nc1cccc(P(C)(C)=O)c1

Atoms in the order of the SMILES: C23, C15, O13, N11, C21, C16, C9, C4, C20, P10, C18, C7, O27, C25